Reaction enthalpies from bond strengths (calculated, gas phase, 298.15 K, bond dissociation enthalpies in kcal/mol, ±0.6 kcal/mol)

FC(F)(F)c1ccnc(S)c1 + Cl → Sc1cc(Cl)ccn1 + FC(F)F: ΔH 8.6 kcal/mol
  broken: C-C in FC(F)(F)c1ccnc(S)c1 108.2, Cl-H in Cl 103.0
  formed: C-Cl in Sc1cc(Cl)ccn1 96.0, C-H in FC(F)F 106.6

C=CC(C#N)OC(=O)Cc1ccc(OC)cc1 + ClCl → C=CC(C#N)OC(=O)Cc1ccc(OC)cc1Cl + Cl: ΔH -29.6 kcal/mol
  broken: C-H in C=CC(C#N)OC(=O)Cc1ccc(OC)cc1 113.0, Cl-Cl in ClCl 57.8
  formed: C-Cl in C=CC(C#N)OC(=O)Cc1ccc(OC)cc1Cl 97.4, H-Cl in Cl 103.0